Computed molecules in contact (isolated molecules, best geometry found, against the relaxed molecules far apart, ±0.4 kJ/mol)

pair: interaction energy (kJ/mol) | closest contact
NC/C=N/CCl with CC(C)=O: -26 | H···O 2.45 Å